Calculated positions (Å) and forces (kJ/mol/Å, ±0.9), distorted molecules. Atoms in the order of the SMILES, hydrogens last

COC/C=C/C=C\CCO:

Energy above the relaxed shape: 42.3 kJ/mol

24
positions, forces
C 0.738 2.862 -0.014 -246.8 -145.5 232.9
O 1.636 2.200 0.868 -1.3 27.8 -2.4
C 1.063 1.835 2.103 113.7 -153.4 -28.0
C 0.297 0.536 2.049 76.2 -16.9 -201.4
C 0.326 -0.263 0.936 -168.1 -79.3 224.6
C -0.483 -1.524 0.930 70.6 16.5 -127.8
C -0.587 -2.365 -0.150 -15.0 77.8 213.3
C -0.003 -2.102 -1.465 20.3 -153.4 -119.7
C -0.969 -1.422 -2.373 -150.6 54.9 -72.8
O -1.374 -0.124 -1.899 57.3 -53.3 -72.5
H 1.255 3.108 -0.856 141.2 78.1 -207.6
H -0.111 2.175 -0.311 75.9 63.1 25.4
H 0.284 3.745 0.472 30.7 -20.2 -22.4
H 0.439 2.590 2.486 -82.6 122.0 47.5
H 1.904 1.693 2.809 -30.0 21.9 -28.5
H -0.245 0.276 2.937 -29.5 -26.9 20.6
H 0.864 -0.010 0.058 40.6 37.6 -41.0
H -1.010 -1.762 1.845 2.0 -6.6 3.2
H -1.187 -3.261 -0.034 -3.1 6.7 -6.1
H 0.860 -1.499 -1.469 114.8 67.6 45.3
H 0.302 -3.065 -1.948 -25.8 61.9 31.4
H -1.858 -2.030 -2.547 -19.1 -17.4 34.5
H -0.591 -1.297 -3.377 51.7 34.6 -8.5
H -1.708 -0.274 -1.023 -23.1 2.2 59.6

CC(C)(C)[C@H](Cl)C[N+](=O)[O-]:

Energy above the relaxed shape: 602.4 kJ/mol

22
positions, forces
C 1.849 0.194 0.196 466.4 -792.6 85.1
C 0.614 0.630 0.385 -1179.4 336.2 -103.1
C -0.169 0.587 1.704 683.9 -212.4 288.1
C 0.493 2.041 -0.147 -91.5 193.3 213.5
C -0.632 -0.105 -0.519 631.9 985.9 -675.8
Cl -2.134 0.584 -0.875 -212.4 136.4 82.8
C -0.670 -1.361 -0.407 -117.7 -1444.4 422.7
N -1.445 -2.204 -1.584 -81.8 188.6 1094.8
O -2.303 -2.920 -1.282 -431.0 -307.3 232.4
O -0.999 -2.115 -2.570 589.1 188.9 -1268.0
H 1.847 -0.995 0.576 51.1 255.4 -81.4
H 2.198 0.126 -0.799 32.4 38.0 -100.5
H 2.513 0.654 0.847 145.4 96.2 91.8
H -1.126 0.925 1.688 -224.7 148.5 1.5
H -0.134 -0.422 2.228 -37.5 54.8 -116.0
H 0.638 1.031 2.408 -196.1 52.2 -32.4
H -0.516 2.461 -0.009 15.4 -36.3 13.1
H 1.105 2.730 0.467 14.2 -31.6 -47.0
H 0.653 2.191 -1.174 81.9 -20.6 -132.5
H -0.146 0.047 -1.711 -60.1 -34.6 271.7
H 0.265 -2.023 -0.299 -72.7 157.3 -71.2
H -1.157 -1.717 0.596 -6.6 47.9 -169.7

C=C[C@H](Br)OC/C=C/C#CC:

Energy above the relaxed shape: 37.8 kJ/mol

22
positions, forces
C -1.335 2.491 -3.201 42.3 -66.8 72.9
C -0.231 2.321 -2.490 166.6 61.8 54.6
C 0.241 1.024 -1.909 -137.6 -8.8 -189.1
Br 1.989 0.590 -2.710 37.6 -5.5 -15.2
O -0.688 0.024 -2.190 42.3 34.4 55.9
C -0.443 -1.220 -1.503 11.2 110.1 17.6
C -0.485 -1.077 -0.034 -96.9 33.8 88.7
C 0.557 -1.315 0.771 164.6 -39.4 -182.1
C 0.588 -1.203 2.149 -40.8 32.5 477.4
C 0.580 -1.127 3.395 24.5 -23.3 -371.0
C 0.608 -1.016 4.832 -56.7 -36.7 118.0
H -2.032 1.703 -3.367 -23.4 -42.3 -18.3
H -1.551 3.454 -3.525 -49.5 135.9 -65.2
H 0.490 3.170 -2.275 -105.4 -99.7 -39.1
H 0.488 1.145 -0.900 20.5 -15.9 155.9
H 0.514 -1.577 -1.805 69.2 -49.6 -32.1
H -1.224 -1.852 -1.838 -61.2 -65.5 -41.2
H -1.438 -0.759 0.430 54.7 -19.0 -36.5
H 1.546 -1.603 0.317 -105.2 22.1 23.4
H 0.110 -1.903 5.306 47.3 65.5 -41.2
H 0.027 -0.139 5.157 30.7 -23.5 -8.4
H 1.627 -0.944 5.242 -34.6 -0.1 -25.1